**Calculated conformers of Nc1ccc(CC[C@H](Br)c2ccccc2)cc1 (gas phase, atoms numbered as in the SMILES, hydrogens last, machine-learned potential, ±0.1 kcal/mol)**

{"conformer": "1", "shape": "H18-N1-C2-C3 -156°; C4-C5-C6-C7 -113°; C5-C6-C7-C8 58°; C6-C7-C8-Br9 -177°; C7-C8-C10-C11 49°", "energy_above_the_lowest_kcal_per_mol": 0.00}
{"conformer": "2", "shape": "H18-N1-C2-C3 26°; C4-C5-C6-C7 -114°; C5-C6-C7-C8 59°; C6-C7-C8-Br9 -177°; C7-C8-C10-C11 -128°", "energy_above_the_lowest_kcal_per_mol": 0.01}
{"conformer": "3", "shape": "H18-N1-C2-C3 156°; C4-C5-C6-C7 102°; C5-C6-C7-C8 -57°; C6-C7-C8-Br9 -64°; C7-C8-C10-C11 60°", "energy_above_the_lowest_kcal_per_mol": 0.03}
{"conformer": "4", "shape": "H18-N1-C2-C3 -156°; C4-C5-C6-C7 101°; C5-C6-C7-C8 -58°; C6-C7-C8-Br9 -64°; C7-C8-C10-C11 -120°", "energy_above_the_lowest_kcal_per_mol": 0.11}
{"conformer": "5", "shape": "H18-N1-C2-C3 -156°; C4-C5-C6-C7 99°; C5-C6-C7-C8 179°; C6-C7-C8-Br9 -175°; C7-C8-C10-C11 -123°", "energy_above_the_lowest_kcal_per_mol": 1.18}